Vibrations, computed (isolated molecules, harmonic):

C=CO[C@]1(S(=O)(=O)CCl)CCC[C@H]2[C@@H](C)[C@H](C)C[C@]21CF, C15H24ClFO3S

Frequencies (harmonic, cm-1): 43, 56, 67, 70, 80, 88, 102, 128, 140, 165, 184, 200, 209, 220, 226, 238, 252, 267, 278, 287, 300, 308, 320, 322, 345, 363, 386, 398, 454, 480, 497, 506, 534, 558, 610, 627, 643, 709, 726, 745, 785, 802, 827, 831, 871, 879, 883, 890, 901, 929, 940, 962, 976, 986, 996, 1005, 1033, 1052, 1052, 1069, 1083, 1100, 1114, 1142, 1148, 1153, 1159, 1167, 1181, 1189, 1198, 1203, 1222, 1248, 1253, 1285, 1293, 1303, 1317, 1322, 1337, 1342, 1353, 1362, 1374, 1377, 1390, 1394, 1403, 1405, 1413, 1419, 1424, 1429, 1441, 1479, 1495, 1500, 1504, 1509, 1510, 1511, 1517, 1526, 1688, 3020, 3025, 3028, 3033, 3034, 3048, 3055, 3065, 3067, 3087, 3094, 3095, 3101, 3106, 3109, 3110, 3112, 3116, 3118, 3168, 3175, 3207, 3215, 3270
Zero-point energy: 237.9 kcal/mol
Entropy at 298.15 K (vibrations below 60 cm^-1 counted as 60): 637.2 J/(mol K)
Rotational constants (GHz): 0.428, 0.203, 0.176

C=CO[C@]1(S(=O)(=O)CCl)CCC[C@H]2[C@@H](C)[C@H](C)C[C@@]21CF, C15H24ClFO3S

Frequencies (harmonic, cm-1): 38, 58, 64, 82, 87, 111, 120, 128, 152, 167, 190, 203, 211, 220, 228, 236, 247, 257, 280, 283, 289, 309, 326, 332, 360, 367, 387, 438, 448, 474, 500, 507, 520, 541, 558, 629, 668, 709, 722, 747, 772, 805, 823, 838, 863, 868, 881, 893, 907, 913, 940, 962, 980, 984, 993, 1012, 1029, 1048, 1058, 1069, 1077, 1103, 1124, 1136, 1145, 1152, 1166, 1172, 1181, 1195, 1208, 1214, 1235, 1249, 1268, 1276, 1292, 1301, 1314, 1336, 1336, 1343, 1355, 1368, 1371, 1377, 1388, 1391, 1400, 1412, 1416, 1424, 1426, 1429, 1444, 1493, 1496, 1498, 1501, 1503, 1507, 1508, 1511, 1524, 1689, 3015, 3023, 3026, 3027, 3035, 3042, 3046, 3073, 3075, 3077, 3093, 3096, 3101, 3103, 3107, 3108, 3115, 3123, 3142, 3169, 3170, 3192, 3232, 3273
Zero-point energy: 238.1 kcal/mol
Entropy at 298.15 K (vibrations below 60 cm^-1 counted as 60): 630.4 J/(mol K)
Rotational constants (GHz): 0.362, 0.241, 0.220

C=CO[C@]1(S(=O)(=O)CCl)CCC[C@H]2[C@@H](C)[C@@H](C)C[C@]21CF, C15H24ClFO3S

Frequencies (harmonic, cm-1): 14, 38, 54, 72, 82, 105, 132, 147, 156, 179, 189, 203, 212, 224, 244, 268, 271, 279, 289, 294, 302, 317, 332, 337, 341, 363, 389, 421, 450, 480, 493, 506, 533, 561, 575, 642, 682, 690, 713, 730, 747, 808, 824, 838, 863, 872, 876, 895, 899, 925, 942, 957, 971, 989, 998, 1014, 1021, 1039, 1050, 1075, 1087, 1094, 1111, 1123, 1148, 1158, 1164, 1175, 1180, 1190, 1197, 1206, 1224, 1251, 1268, 1280, 1286, 1302, 1311, 1338, 1341, 1342, 1353, 1363, 1371, 1381, 1382, 1391, 1399, 1406, 1413, 1422, 1428, 1434, 1435, 1488, 1494, 1499, 1501, 1501, 1514, 1516, 1517, 1521, 1691, 3024, 3030, 3034, 3036, 3039, 3046, 3051, 3060, 3074, 3088, 3095, 3096, 3105, 3106, 3116, 3129, 3130, 3135, 3151, 3158, 3170, 3207, 3212, 3274
Zero-point energy: 238.3 kcal/mol
Entropy at 298.15 K (vibrations below 60 cm^-1 counted as 60): 626.9 J/(mol K)
Rotational constants (GHz): 0.477, 0.202, 0.179

C=CCC/C(CC#N)=N/C, C8H12N2

Frequencies (harmonic, cm-1): 40, 47, 76, 106, 124, 145, 199, 258, 266, 353, 357, 392, 435, 501, 564, 565, 652, 758, 852, 898, 937, 957, 972, 976, 1014, 1025, 1054, 1090, 1112, 1170, 1220, 1234, 1247, 1276, 1315, 1323, 1354, 1378, 1432, 1454, 1461, 1482, 1495, 1499, 1525, 1693, 1718, 2298, 3012, 3041, 3044, 3053, 3077, 3085, 3117, 3120, 3137, 3138, 3150, 3233
Zero-point energy: 116.5 kcal/mol
Entropy at 298.15 K (vibrations below 60 cm^-1 counted as 60): 443.7 J/(mol K)
Rotational constants (GHz): 1.264, 1.184, 0.789

CCc1cccc(CCl)c1, C9H11Cl

Frequencies (harmonic, cm-1): 24, 26, 98, 140, 212, 270, 285, 312, 396, 453, 508, 564, 620, 708, 729, 748, 791, 814, 902, 909, 926, 936, 994, 1002, 1019, 1075, 1093, 1121, 1171, 1184, 1194, 1272, 1277, 1303, 1341, 1346, 1363, 1413, 1482, 1496, 1496, 1504, 1515, 1528, 1640, 1659, 3037, 3044, 3085, 3098, 3118, 3120, 3157, 3162, 3172, 3180, 3201
Zero-point energy: 110.4 kcal/mol
Entropy at 298.15 K (vibrations below 60 cm^-1 counted as 60): 415.2 J/(mol K)
Rotational constants (GHz): 1.823, 0.655, 0.535

CC(=O)OCC(=O)Nc1cccc(CO)c1, C11H13NO4

Frequencies (harmonic, cm-1): 22, 24, 42, 57, 61, 68, 84, 137, 180, 184, 219, 233, 256, 320, 343, 370, 420, 452, 476, 537, 544, 577, 603, 627, 644, 651, 694, 709, 796, 816, 890, 918, 928, 942, 983, 1001, 1003, 1013, 1024, 1037, 1067, 1074, 1095, 1118, 1186, 1193, 1210, 1259, 1266, 1271, 1283, 1337, 1348, 1376, 1383, 1415, 1420, 1463, 1481, 1489, 1491, 1512, 1530, 1593, 1643, 1662, 1760, 1817, 3028, 3067, 3086, 3090, 3139, 3142, 3169, 3178, 3185, 3198, 3256, 3617, 3832
Zero-point energy: 145.3 kcal/mol
Entropy at 298.15 K (vibrations below 60 cm^-1 counted as 60): 547.0 J/(mol K)
Rotational constants (GHz): 0.860, 0.241, 0.190